Geometry and vibrations of CC(=O)Oc1cc(CC(=O)[C@@H]2CCNC2)cc2c1O[C@@H](N)C2, C16H20N2O4, calculated (gas phase, Å, at the energy minimum)

Frequencies (harmonic, cm-1): 21, 27, 42, 50, 57, 68, 81, 86, 91, 99, 154, 184, 204, 218, 242, 272, 278, 308, 327, 348, 358, 392, 417, 436, 491, 505, 514, 536, 550, 588, 596, 605, 637, 659, 697, 710, 722, 767, 793, 806, 842, 857, 860, 887, 893, 909, 924, 933, 944, 957, 969, 979, 982, 985, 1019, 1034, 1054, 1070, 1080, 1103, 1134, 1138, 1154, 1156, 1202, 1204, 1230, 1234, 1241, 1254, 1261, 1266, 1279, 1282, 1308, 1315, 1318, 1321, 1326, 1355, 1357, 1386, 1398, 1408, 1441, 1457, 1470, 1481, 1484, 1487, 1489, 1504, 1518, 1526, 1535, 1652, 1671, 1675, 1746, 1817, 2974, 2977, 3034, 3066, 3067, 3072, 3073, 3084, 3099, 3103, 3123, 3133, 3134, 3142, 3179, 3184, 3198, 3522, 3534, 3615
Zero-point energy: 9.486 eV
Entropy at 298.15 K (vibrations below 60 cm^-1 counted as 60): 628.4 J/(mol K)
Rotational constants (GHz): 0.406, 0.216, 0.160

42
CC(=O)Oc1cc(CC(=O)[C@@H]2CCNC2)cc2c1O[C@@H](N)C2 C16H20N2O4
C -0.7179 -3.7693 -2.5508
C -0.2822 -2.6445 -1.6643
O 0.2097 -2.7475 -0.5753
O -0.5287 -1.4491 -2.2678
C -0.0676 -0.3270 -1.5884
C -0.9358 0.4448 -0.8307
C -0.4840 1.5845 -0.1684
C -1.4208 2.3660 0.7249
C -0.9590 2.2850 2.1730
O -0.2348 3.1477 2.6274
C -1.3743 1.1049 3.0291
C -0.6372 -0.2026 2.6168
C -1.7472 -1.1656 2.1791
N -2.8565 -0.2709 1.8384
C -2.8577 0.7387 2.8910
C 0.8589 1.9649 -0.2807
C 1.7192 1.1885 -1.0350
C 1.2592 0.0457 -1.6794
O 2.2139 -0.6201 -2.3748
C 3.5077 -0.0587 -1.9418
N 4.4579 -0.0322 -2.9890
C 3.1752 1.3270 -1.3782
H -1.7612 -3.6375 -2.8285
H -0.5786 -4.7114 -2.0338
H -0.1276 -3.7516 -3.4646
H -1.9630 0.1260 -0.7176
H -2.4266 1.9657 0.6195
H -1.4116 3.4211 0.4540
H -1.1312 1.3861 4.0513
H 0.0596 -0.0244 1.8013
H -0.0693 -0.6021 3.4532
H -1.4542 -1.7684 1.3213
H -2.0037 -1.8378 3.0075
H -3.7373 -0.7661 1.7938
H -3.2139 0.3492 3.8535
H -3.4852 1.5885 2.6193
H 1.2120 2.8445 0.2429
H 3.8622 -0.7261 -1.1558
H 4.1331 0.5348 -3.7603
H 4.6585 -0.9600 -3.3322
H 3.8118 1.5712 -0.5317
H 3.3283 2.0881 -2.1479